## Conformers (computed, isolated molecules, atoms numbered as in the SMILES, hydrogens last, from a machine-learned potential, ±0.4 kJ/mol)

### C/C(C=O)=C\C(F)F

conformer: shape, ΔE (kJ/mol)
- 1: C1-C2-C3-O4 0°; C2-C5-C6-F7 123°, 0.00
- 2: C1-C2-C3-O4 0°; C2-C5-C6-F7 102°, 8.52
- 3: C1-C2-C3-O4 177°; C2-C5-C6-F7 116°, 14.29
- 4: C1-C2-C3-O4 180°; C2-C5-C6-F7 -57°, 17.08

### C/C(C=O)=C/[C@@H]1CO1

- 1: C1-C2-C3-O4 3°; C2-C5-C6-C7 93°, 0.00
- 2: C1-C2-C3-O4 -164°; C2-C5-C6-C7 -139°, 0.97

### C/C(C=O)=C/CC#N

- 1: C1-C2-C3-O4 -2°; C2-C5-C6-C7 125°, 0.00
- 2: C1-C2-C3-O4 -178°; C2-C5-C6-C7 177°, 0.98
- 3: C1-C2-C3-O4 171°; C2-C5-C6-C7 -166°, 1.15

### C/C(C=O)=C/CC(=O)O

- 1: C1-C2-C3-O4 -1°; C2-C5-C6-C7 146°; C5-C6-C7-O8 7°; C6-C7-O9-H17 -179°, 0.00
- 2: C1-C2-C3-O4 155°; C2-C5-C6-C7 94°; C5-C6-C7-O8 101°; C6-C7-O9-H17 0°; hydrogen bond O9-H···O4 1.80 Å, 2.20
- 3: C1-C2-C3-O4 -180°; C2-C5-C6-C7 179°; C5-C6-C7-O8 2°; C6-C7-O9-H17 -180°, 2.36
- 4: C1-C2-C3-O4 1°; C2-C5-C6-C7 -97°; C5-C6-C7-O8 108°; C6-C7-O9-H17 177°, 2.53
- 5: C1-C2-C3-O4 0°; C2-C5-C6-C7 77°; C5-C6-C7-O8 -34°; C6-C7-O9-H17 177°, 3.29

### C/C(C=O)=C\CC(=O)O

- 1: C1-C2-C3-O4 0°; C2-C5-C6-C7 164°; C5-C6-C7-O8 6°; C6-C7-O9-H17 -179°, 0.00
- 2: C1-C2-C3-O4 0°; C2-C5-C6-C7 -101°; C5-C6-C7-O8 117°; C6-C7-O9-H17 179°, 3.10
- 3: C1-C2-C3-O4 1°; C2-C5-C6-C7 104°; C5-C6-C7-O8 87°; C6-C7-O9-H17 177°, 3.74

### C/C(C=O)=C/CCO

- 1: C1-C2-C3-O4 0°; C2-C5-C6-C7 99°; C5-C6-C7-O8 -66°; C6-C7-O8-H18 63°, 0.00
- 2: C1-C2-C3-O4 1°; C2-C5-C6-C7 -94°; C5-C6-C7-O8 69°; C6-C7-O8-H18 -175°, 3.46
- 3: C1-C2-C3-O4 1°; C2-C5-C6-C7 120°; C5-C6-C7-O8 62°; C6-C7-O8-H18 -177°, 3.54
- 4: C1-C2-C3-O4 0°; C2-C5-C6-C7 106°; C5-C6-C7-O8 174°; C6-C7-O8-H18 178°, 4.49
- 5: C1-C2-C3-O4 1°; C2-C5-C6-C7 100°; C5-C6-C7-O8 -66°; C6-C7-O8-H18 -74°, 6.18